Acidities (computed, gas phase, 298.15 K, ±0.02 eV)

COc1cc(N(C)C)[nH]n1

{"ion_formed": "COc1cc(N(C)C)[n-]n1", "atom": "N", "deprotonation_enthalpy_ev": 15.265}

CN(C)C(O)C=Cc1ccc(N)cc1

{"ion_formed": "CN(C)C(O)C=Cc1ccc([NH-])cc1", "atom": "N", "deprotonation_enthalpy_ev": 15.481}
{"ion_formed": "CN(C)C([O-])C=Cc1ccc(N)cc1", "atom": "O", "deprotonation_enthalpy_ev": 15.798}

C=Cc1cccc(NC(=O)CC(C)=O)c1

{"ion_formed": "C=Cc1cccc(NC(=O)[CH-]C(C)=O)c1", "atom": "C", "deprotonation_enthalpy_ev": 14.390}
{"ion_formed": "C=Cc1cccc([N-]C(=O)CC(C)=O)c1", "atom": "N", "deprotonation_enthalpy_ev": 14.795}
{"ion_formed": "C=Cc1cccc(NC(=O)CC([CH2-])=O)c1", "atom": "C", "deprotonation_enthalpy_ev": 14.968}

COC(N)C(=O)OC[N+](=O)[O-]

{"ion_formed": "COC(N)C(=O)O[CH-][N+](=O)[O-]", "atom": "C", "deprotonation_enthalpy_ev": 15.138}
{"ion_formed": "CO[C-](N)C(=O)OC[N+](=O)[O-]", "atom": "C", "deprotonation_enthalpy_ev": 15.500}
{"ion_formed": "COC([NH-])C(=O)OC[N+](=O)[O-]", "atom": "N", "deprotonation_enthalpy_ev": 16.003}

C=CCN(C)C(=O)CC(N)=O

{"ion_formed": "C=CCN(C)C(=O)[CH-]C(N)=O", "atom": "C", "deprotonation_enthalpy_ev": 15.121}
{"ion_formed": "C=CCN(C)C(=O)CC([NH-])=O", "atom": "N", "deprotonation_enthalpy_ev": 15.408}

NCC([SiH3])Cc1ccc(Cl)cc1

{"ion_formed": "[NH-]CC([SiH3])Cc1ccc(Cl)cc1", "atom": "N", "deprotonation_enthalpy_ev": 16.564}

O=CC(Cc1ccccc1)c1ccc(F)cc1

{"ion_formed": "O=C[C-](Cc1ccccc1)c1ccc(F)cc1", "atom": "C", "deprotonation_enthalpy_ev": 14.860}

N#CN(O)c1nnn[nH]1

{"ion_formed": "N#CN(O)c1nnn[n-]1", "atom": "N", "deprotonation_enthalpy_ev": 13.469}
{"ion_formed": "N#CN([O-])c1nnn[nH]1", "atom": "O", "deprotonation_enthalpy_ev": 13.884}

C#Cc1nccc(C=C)n1

{"ion_formed": "[C-]#Cc1nccc(C=C)n1", "atom": "C", "deprotonation_enthalpy_ev": 15.919}

C#CCNC(=O)OCC(F)(F)F

{"ion_formed": "C#CC[N-]C(=O)OCC(F)(F)F", "atom": "N", "deprotonation_enthalpy_ev": 15.013}
{"ion_formed": "[C-]#CCNC(=O)OCC(F)(F)F", "atom": "C", "deprotonation_enthalpy_ev": 15.880}